Deprotonation enthalpies, calculated (gas phase, 298.15 K, machine-learned potential, ±0.5 kcal/mol):

O=[N+]([O-])C1CCSN1:

| ion formed | atom | deprotonation enthalpy (kcal/mol) |
| --- | --- | --- |
| O=[N+]([O-])[C-]1CCSN1 | C | 349.1 |

O=[N+]([O-])C1CNCO1:

| ion formed | atom | deprotonation enthalpy (kcal/mol) |
| --- | --- | --- |
| O=[N+]([O-])[C-]1CNCO1 | C | 361.6 |

O=[N+]([O-])C1NCCCS1:

| ion formed | atom | deprotonation enthalpy (kcal/mol) |
| --- | --- | --- |
| O=[N+]([O-])[C-]1NCCCS1 | C | 349.4 |

O=[N+]([O-])C1NCCO1:

| ion formed | atom | deprotonation enthalpy (kcal/mol) |
| --- | --- | --- |
| O=[N+]([O-])[C-]1NCCO1 | C | 364.6 |

O=[N+]([O-])C1SC1C=NO:

| ion formed | atom | deprotonation enthalpy (kcal/mol) |
| --- | --- | --- |
| O=[N+]([O-])[C-]1SC1C=NO | C | 350.4 |

O=[N+]([O-])C1SCC1O:

| ion formed | atom | deprotonation enthalpy (kcal/mol) |
| --- | --- | --- |
| O=[N+]([O-])[C-]1SCC1O | C | 343.5 |
| O=[N+]([O-])C1SCC1[O-] | O | 349.0 |